## Conformers, computed (gas phase, atoms numbered as in the SMILES, hydrogens last, ±0.1 kcal/mol)

### O=C(C#C[C@H]1C[C@@H](Cl)NCN1)N[C@@H]1CCCCO1

conformer	shape	energy above the lowest (kcal/mol)
1	O1-C2-N12-C13 3°; C2-N12-C13-C14 -87°	0.00
2	O1-C2-N12-C13 6°; C2-N12-C13-C14 -81°	0.75
3	O1-C2-N12-C13 3°; C2-N12-C13-C14 -79°	0.82
4	O1-C2-N12-C13 -167°; C2-N12-C13-C14 -157°	0.91
5	O1-C2-N12-C13 -166°; C2-N12-C13-C14 -157°	1.55

### OB(O)[C@H]1C[C@H]1[C@H]1CO1

conformer	shape	energy above the lowest (kcal/mol)
1	H10-O1-B2-O3 -179°; O1-B2-O3-H11 1°; O1-B2-C4-C5 158°; C5-C6-C7-C8 -173°	0.00
2	H10-O1-B2-O3 0°; O1-B2-O3-H11 0°; O1-B2-C4-C5 153°; C5-C6-C7-C8 -174°	2.73
3	H10-O1-B2-O3 -177°; O1-B2-O3-H11 -174°; O1-B2-C4-C5 -172°; C5-C6-C7-C8 -169°	3.17

18
OB(O)[C@H]1C[C@H]1[C@H]1CO1 conformer 1, 0.00 kcal/mol
O -2.363 0.151 1.826
B -1.504 -0.415 0.922
O -2.050 -0.914 -0.225
C 0.027 -0.515 1.159
C 0.849 -1.544 0.403
C 1.042 -0.103 0.093
C 0.599 0.451 -1.210
C 0.919 1.825 -1.590
O 1.651 0.727 -2.144
H -1.921 0.492 2.603
H -3.000 -0.783 -0.248
H 0.373 -0.314 2.165
H 0.315 -2.138 -0.325
H 1.629 -2.060 0.942
H 1.943 0.360 0.472
H -0.274 -0.014 -1.652
H 1.481 2.442 -0.900
H 0.286 2.352 -2.292

18
OB(O)[C@H]1C[C@H]1[C@H]1CO1 conformer 2, 2.73 kcal/mol
O 0.664 0.676 2.817
B -0.113 0.537 1.699
O -0.913 1.538 1.210
C -0.090 -0.837 0.983
C -1.284 -1.295 0.163
C -0.007 -0.984 -0.534
C 0.096 0.203 -1.417
C 1.302 0.450 -2.205
O 0.124 -0.079 -2.822
H 0.614 1.531 3.246
H -0.888 2.357 1.706
H 0.430 -1.620 1.516
H -2.090 -0.585 0.051
H -1.583 -2.328 0.247
H 0.577 -1.827 -0.879
H -0.523 1.050 -1.150
H 2.127 -0.247 -2.130
H 1.557 1.460 -2.500

18
OB(O)[C@H]1C[C@H]1[C@H]1CO1 conformer 3, 3.17 kcal/mol
O 1.763 -2.125 -0.583
B 0.475 -1.791 -0.288
O -0.074 -2.484 0.749
C -0.287 -0.676 -1.083
C -1.643 -0.155 -0.668
C -0.447 0.721 -0.489
C 0.057 0.994 0.878
C 1.069 2.017 1.131
O -0.308 2.257 1.441
H 2.128 -1.591 -1.287
H -1.003 -2.288 0.867
H -0.109 -0.658 -2.152
H -2.351 0.098 -1.441
H -2.092 -0.557 0.232
H -0.342 1.552 -1.173
H -0.009 0.167 1.580
H 1.722 1.928 1.989
H 1.452 2.590 0.296